Conformers, calculated (gas phase, atoms numbered as in the SMILES, hydrogens last, machine-learned potential, ±0.004 eV)

N#Cc1nc([C@@H](N)C(F)(F)F)no1

{"conformer": "1", "shape": "N4-C5-C6-N7 -45°; C5-C6-N7-H15 59°; C5-C6-C8-F9 -63°", "delta_e_ev": 0.000}
{"conformer": "2", "shape": "N4-C5-C6-N7 150°; C5-C6-N7-H15 56°; C5-C6-C8-F9 57°", "delta_e_ev": 0.040}
{"conformer": "3", "shape": "N4-C5-C6-N7 -47°; C5-C6-N7-H15 -71°; C5-C6-C8-F9 169°", "delta_e_ev": 0.042}
{"conformer": "4", "shape": "N4-C5-C6-N7 156°; C5-C6-N7-H15 -70°; C5-C6-C8-F9 169°", "delta_e_ev": 0.077}
{"conformer": "5", "shape": "N4-C5-C6-N7 -59°; C5-C6-N7-H15 -178°; C5-C6-C8-F9 178°", "delta_e_ev": 0.143}

N#Cc1ccc([C@@H](C(=O)O)c2ccccc2)cc1

{"conformer": "1", "shape": "C5-C6-C7-C8 112°; C6-C7-C8-O9 42°; C7-C8-O10-H22 -177°; C6-C7-C11-C12 88°", "delta_e_ev": 0.000}
{"conformer": "2", "shape": "C5-C6-C7-C8 149°; C6-C7-C8-O9 66°; C7-C8-O10-H22 -180°; C6-C7-C11-C12 124°", "delta_e_ev": 0.009}
{"conformer": "3", "shape": "C5-C6-C7-C8 73°; C6-C7-C8-O9 -135°; C7-C8-O10-H22 180°; C6-C7-C11-C12 90°", "delta_e_ev": 0.050}
{"conformer": "4", "shape": "C5-C6-C7-C8 152°; C6-C7-C8-O9 -103°; C7-C8-O10-H22 179°; C6-C7-C11-C12 137°", "delta_e_ev": 0.061}

C=C[C@@H](O/C=C/[N+](=O)[O-])C(C)(C)C

{"conformer": "1", "shape": "C1-C2-C3-O4 133°; C2-C3-O4-C5 -76°; C3-O4-C5-C6 1°; C5-C6-N7-O8 180°; C2-C3-C10-C11 64°", "delta_e_ev": 0.000}
{"conformer": "2", "shape": "C1-C2-C3-O4 -12°; C2-C3-O4-C5 -79°; C3-O4-C5-C6 5°; C5-C6-N7-O8 0°; C2-C3-C10-C11 -64°", "delta_e_ev": 0.016}
{"conformer": "3", "shape": "C1-C2-C3-O4 121°; C2-C3-O4-C5 -70°; C3-O4-C5-C6 180°; C5-C6-N7-O8 180°; C2-C3-C10-C11 62°", "delta_e_ev": 0.021}

C=C[C@@H](O/C=C\[N+](=O)[O-])C(C)(C)C

{"conformer": "1", "shape": "C1-C2-C3-O4 123°; C2-C3-O4-C5 -69°; C3-O4-C5-C6 -178°; C5-C6-N7-O8 0°; C2-C3-C10-C11 -60°", "delta_e_ev": 0.000}
{"conformer": "2", "shape": "C1-C2-C3-O4 -11°; C2-C3-O4-C5 -76°; C3-O4-C5-C6 177°; C5-C6-N7-O8 179°; C2-C3-C10-C11 177°", "delta_e_ev": 0.008}

CN(/C=C\P(C)C)CP(C)C

{"conformer": "1", "shape": "C1-N2-C3-C4 161°; C3-C4-P5-C6 121°; C1-N2-C8-P9 127°; N2-C8-P9-C10 178°", "delta_e_ev": 0.000}
{"conformer": "2", "shape": "C1-N2-C3-C4 2°; C3-C4-P5-C6 129°; C1-N2-C8-P9 68°; N2-C8-P9-C10 74°", "delta_e_ev": 0.027}
{"conformer": "3", "shape": "C1-N2-C3-C4 2°; C3-C4-P5-C6 134°; C1-N2-C8-P9 69°; N2-C8-P9-C10 77°", "delta_e_ev": 0.028}
{"conformer": "4", "shape": "C1-N2-C3-C4 9°; C3-C4-P5-C6 -131°; C1-N2-C8-P9 -91°; N2-C8-P9-C10 -55°", "delta_e_ev": 0.042}
{"conformer": "5", "shape": "C1-N2-C3-C4 -8°; C3-C4-P5-C6 132°; C1-N2-C8-P9 90°; N2-C8-P9-C10 -50°", "delta_e_ev": 0.043}

NN[C@@H]1CCCC[C@@H]2OCC[C@@H](COc3nnco3)[C@H]21

{"conformer": "1", "shape": "H21-N1-N2-C3 99°; N1-N2-C3-C4 -66°; C11-C12-C13-O14 -165°; C12-C13-O14-C15 -149°; C13-O14-C15-N16 -7°", "delta_e_ev": 0.000}
{"conformer": "2", "shape": "H21-N1-N2-C3 -148°; N1-N2-C3-C4 -66°; C11-C12-C13-O14 -61°; C12-C13-O14-C15 179°; C13-O14-C15-N16 0°", "delta_e_ev": 0.041}
{"conformer": "3", "shape": "H21-N1-N2-C3 32°; N1-N2-C3-C4 -67°; C11-C12-C13-O14 -61°; C12-C13-O14-C15 109°; C13-O14-C15-N16 -1°", "delta_e_ev": 0.071}
{"conformer": "4", "shape": "H21-N1-N2-C3 151°; N1-N2-C3-C4 -80°; C11-C12-C13-O14 -57°; C12-C13-O14-C15 176°; C13-O14-C15-N16 0°", "delta_e_ev": 0.091}
{"conformer": "5", "shape": "H21-N1-N2-C3 -58°; N1-N2-C3-C4 -62°; C11-C12-C13-O14 51°; C12-C13-O14-C15 163°; C13-O14-C15-N16 3°", "delta_e_ev": 0.146}